## Proton affinities (calculated, isolated molecules, 298.15 K, machine-learned potential, ±0.4 kcal/mol)

### O=C(CO)NCF

{"ion_formed": "OCC(=[OH+])NCF", "atom": "O", "proton_affinity_kcal_per_mol": 203.8}

### O=C(CO)NCS

{"ion_formed": "OCC(=[OH+])NCS", "atom": "O", "proton_affinity_kcal_per_mol": 208.9}

### O=C(CO)NCc1ccc(C(F)(F)F)cc1

{"ion_formed": "OCC(=[OH+])NCc1ccc(C(F)(F)F)cc1", "atom": "O", "proton_affinity_kcal_per_mol": 212.4}